# Electron affinities of radicals, calculated (isolated molecules, 298.15 K, from a machine-learned potential, ±1.9 kJ/mol)

radical: anion; electron affinity (kJ/mol)
N[C]([SiH3])C(=O)O: N[C-]([SiH3])C(=O)O; 148
N[CH]C(=O)CCO: N[CH-]C(=O)CCO; 150
C=CC(C)C[CH]C=O: C=CC(C)C[CH-]C=O; 181
NCC(=O)[CH]CO: NCC(=O)[CH-]CO; 223
NCN=C[CH]C(N)=O: NCN=C[CH-]C(N)=O; 224
NCC(=O)CC[O]: NCC(=O)CC[O-]; 239
O=C(NCO)NC[S]: O=C(NCO)NC[S-]; 275
[O]CNC(=O)NCS: O=C(NC[O-])NCS; 294
O=C([N]CO)NCS: O=C([N-]CO)NCS; 295
O=C([N]CS)NCO: O=C([N-]CS)NCO; 296
[NH]C(=O)CC=NCN: [NH-]C(=O)CC=NCN; 313
[C]#Cc1ncnn1C#N: [C-]#Cc1ncnn1C#N; 418